Vibrations (calculated, isolated molecules, harmonic)

**O=C(Cc1ccc(Cl)cc1)C[C@H](O)[SiH3], C10H13ClO2Si**

Harmonic vibrations (cm^-1): 8, 24, 28, 73, 96, 110, 138, 151, 224, 242, 287, 292, 347, 362, 380, 415, 421, 493, 530, 533, 591, 626, 639, 643, 681, 729, 773, 821, 838, 846, 851, 904, 933, 943, 960, 962, 965, 986, 1036, 1039, 1093, 1103, 1121, 1129, 1183, 1198, 1216, 1222, 1237, 1301, 1310, 1326, 1344, 1388, 1405, 1438, 1440, 1476, 1531, 1621, 1646, 1755, 2242, 2256, 2276, 2995, 3022, 3055, 3068, 3119, 3180, 3180, 3213, 3214, 3777
Zero-point energy: 128.7 kcal/mol
Entropy at 298.15 K (vibrations below 60 cm^-1 counted as 60): 517.6 J/(mol K)
Rotational constants (GHz): 0.925, 0.224, 0.199

**O=C(Cc1ccc(F)cc1)C[C@H](O)C1CC1, C13H15FO2**

Harmonic vibrations (cm^-1): 30, 38, 49, 65, 81, 112, 156, 184, 218, 275, 286, 319, 368, 386, 421, 424, 442, 481, 505, 516, 542, 594, 644, 678, 727, 758, 775, 806, 832, 837, 850, 855, 877, 921, 940, 957, 959, 972, 981, 1031, 1035, 1051, 1074, 1092, 1098, 1122, 1136, 1162, 1178, 1200, 1216, 1226, 1230, 1248, 1267, 1286, 1301, 1313, 1321, 1340, 1394, 1440, 1446, 1449, 1460, 1474, 1479, 1519, 1551, 1643, 1658, 1752, 3036, 3048, 3060, 3096, 3126, 3136, 3147, 3160, 3179, 3182, 3216, 3216, 3224, 3240, 3757
Zero-point energy: 159.9 kcal/mol
Entropy at 298.15 K (vibrations below 60 cm^-1 counted as 60): 513.3 J/(mol K)
Rotational constants (GHz): 0.811, 0.376, 0.302

**O=C(Cc1ccc([N+](=O)[O-])cc1)C[C@H](O)S, C10H11NO4S**

Harmonic vibrations (cm^-1): 17, 19, 45, 54, 61, 94, 135, 188, 223, 228, 245, 304, 313, 348, 365, 414, 416, 468, 480, 527, 530, 563, 629, 642, 664, 697, 731, 757, 819, 829, 844, 851, 874, 891, 916, 967, 984, 997, 1017, 1037, 1076, 1118, 1133, 1137, 1186, 1200, 1234, 1242, 1263, 1291, 1333, 1345, 1352, 1387, 1388, 1447, 1455, 1464, 1478, 1539, 1586, 1654, 1658, 1760, 2719, 3030, 3060, 3073, 3114, 3120, 3185, 3186, 3236, 3236, 3700
Zero-point energy: 126.6 kcal/mol
Entropy at 298.15 K (vibrations below 60 cm^-1 counted as 60): 529.1 J/(mol K)
Rotational constants (GHz): 1.252, 0.185, 0.176

**O=C(Cc1ccc([N+](=O)[O-])cc1)C[C@H](O)[SiH3], C10H13NO4Si**

Harmonic vibrations (cm^-1): 12, 21, 24, 55, 70, 95, 108, 134, 148, 210, 230, 275, 290, 329, 351, 368, 416, 418, 480, 524, 527, 528, 590, 624, 639, 641, 665, 707, 754, 782, 810, 847, 854, 870, 872, 909, 934, 944, 960, 962, 986, 1000, 1036, 1039, 1092, 1102, 1126, 1134, 1181, 1199, 1217, 1223, 1235, 1301, 1321, 1338, 1346, 1386, 1388, 1404, 1438, 1448, 1478, 1534, 1587, 1648, 1655, 1758, 2243, 2257, 2278, 2997, 3021, 3059, 3066, 3123, 3186, 3187, 3234, 3234, 3783
Zero-point energy: 136.2 kcal/mol
Entropy at 298.15 K (vibrations below 60 cm^-1 counted as 60): 545.7 J/(mol K)
Rotational constants (GHz): 0.844, 0.196, 0.178

**O=C(Cc1ccco1)C[C@H](O)F, C8H9FO3**

Harmonic vibrations (cm^-1): 26, 32, 55, 77, 114, 217, 243, 317, 376, 393, 466, 484, 558, 610, 643, 675, 734, 743, 755, 821, 842, 859, 882, 900, 917, 946, 972, 1029, 1043, 1102, 1135, 1173, 1179, 1205, 1242, 1245, 1285, 1320, 1341, 1383, 1411, 1424, 1450, 1455, 1504, 1550, 1646, 1763, 3056, 3057, 3110, 3115, 3117, 3258, 3270, 3294, 3681
Zero-point energy: 102.2 kcal/mol
Entropy at 298.15 K (vibrations below 60 cm^-1 counted as 60): 442.3 J/(mol K)
Rotational constants (GHz): 2.035, 0.476, 0.462

**O=C(Cc1cccs1)C[C@H](O)B(O)O, C8H11BO4S**

Harmonic vibrations (cm^-1): 19, 31, 42, 76, 91, 118, 132, 189, 226, 272, 285, 293, 365, 403, 429, 470, 472, 497, 543, 573, 598, 617, 635, 692, 709, 714, 748, 766, 839, 862, 867, 875, 915, 938, 1008, 1027, 1058, 1061, 1078, 1097, 1120, 1173, 1181, 1211, 1230, 1278, 1287, 1310, 1350, 1388, 1397, 1439, 1452, 1463, 1466, 1482, 1580, 1771, 3009, 3031, 3045, 3072, 3114, 3204, 3225, 3256, 3834, 3848, 3865
Zero-point energy: 119.7 kcal/mol
Entropy at 298.15 K (vibrations below 60 cm^-1 counted as 60): 504.5 J/(mol K)
Rotational constants (GHz): 1.290, 0.315, 0.296